Computed vibrations of C[Si](C)(C)/C=C/[C@H]1C[C@@H]1CF, C9H17FSi (isolated molecules, harmonic)

Vibrational wavenumbers, cm⁻¹: 20, 51, 69, 99, 102, 150, 154, 172, 179, 181, 191, 199, 247, 259, 309, 340, 415, 460, 538, 628, 676, 700, 701, 734, 748, 784, 806, 815, 858, 863, 874, 886, 906, 962, 997, 1016, 1048, 1074, 1090, 1112, 1129, 1205, 1230, 1239, 1286, 1287, 1287, 1294, 1344, 1353, 1401, 1457, 1458, 1461, 1462, 1471, 1471, 1479, 1510, 1516, 1659, 3026, 3027, 3028, 3048, 3102, 3103, 3108, 3109, 3110, 3112, 3113, 3114, 3127, 3145, 3150, 3175, 3238
Zero-point energy: 6.463 eV
Entropy at 298.15 K (vibrations below 60 cm^-1 counted as 60): 511.7 J/(mol K)
Rotational constants (GHz): 1.871, 0.344, 0.329